Computed proton affinities (isolated molecules, 298.15 K, from a machine-learned potential, ±1.9 kJ/mol)

**C1CC2CSCNC2O1**

ion formed: atom; proton affinity (kJ/mol)
C1CC2CSC[NH2+]C2O1: N; 939
C1CC2C[SH+]CNC2O1: S; 864

**C=CC(S)OC(C)=N**

C=CC(S)OC(C)=[NH2+]: N; 933

**C1CC2NCNC2CN1**

C1CC2NC[NH2+]C2CN1: N; 975
C1CC2[NH2+]CNC2CN1: N; 975
C1NC2CC[NH2+]CC2N1: N; 975

**CC(C)OC(=O)CBr**

CC(C)OC(=[OH+])CBr: O; 837
CC(C)[OH+]C(=O)CBr: O; 762

**ONc1ccnnn1**

ONc1cc[nH+]nn1: N; 915
ONc1ccn[nH+]n1: N; 906
ONc1ccnn[nH+]1: N; 894
O[NH2+]c1ccnnn1: N; 785